## Calculated conformers (gas phase, atoms numbered as in the SMILES, hydrogens last, ±0.1 kcal/mol)

### Cc1ccccc1N(CN(C)C)[C@@H]1SC[C@H](C(=O)O)[C@@H]1C(N)=O

| conformer | shape | energy above the lowest (kcal/mol) |
| --- | --- | --- |
| 1 | C6-C7-N8-C9 51°; C7-N8-C9-N10 121°; N8-C9-N10-C11 -74°; C7-N8-C13-S14 -31°; C15-C16-C17-O18 120°; hydrogen bond O19-H···O23 1.70 Å; hydrogen bond N22-H···N10 1.90 Å | 0.00 |
| 2 | C6-C7-N8-C9 51°; C7-N8-C9-N10 122°; N8-C9-N10-C11 -75°; C7-N8-C13-S14 -27°; C15-C16-C17-O18 24°; hydrogen bond N22-H···N10 1.95 Å | 0.33 |
| 3 | C6-C7-N8-C9 -50°; C7-N8-C9-N10 -89°; N8-C9-N10-C11 -166°; C7-N8-C13-S14 -91°; C15-C16-C17-O18 -163° | 0.64 |
| 4 | C6-C7-N8-C9 93°; C7-N8-C9-N10 163°; N8-C9-N10-C11 -72°; C7-N8-C13-S14 73°; C15-C16-C17-O18 -152° | 2.28 |
| 5 | C6-C7-N8-C9 -77°; C7-N8-C9-N10 -75°; N8-C9-N10-C11 -76°; C7-N8-C13-S14 173°; C15-C16-C17-O18 -14° | 2.76 |

### Cc1ccccc1N(CN)CC#N

| conformer | shape | energy above the lowest (kcal/mol) |
| --- | --- | --- |
| 1 | C6-C7-N8-C9 29°; C7-N8-C9-N10 164°; N8-C9-N10-H23 165°; C7-N8-C11-C12 67° | 0.00 |
| 2 | C6-C7-N8-C9 32°; C7-N8-C9-N10 60°; N8-C9-N10-H23 -66°; C7-N8-C11-C12 69° | 0.52 |
| 3 | C6-C7-N8-C9 104°; C7-N8-C9-N10 -67°; N8-C9-N10-H23 -67°; C7-N8-C11-C12 -163° | 1.14 |
| 4 | C6-C7-N8-C9 101°; C7-N8-C9-N10 -71°; N8-C9-N10-H23 -164°; C7-N8-C11-C12 -60° | 2.06 |
| 5 | C6-C7-N8-C9 56°; C7-N8-C9-N10 61°; N8-C9-N10-H23 54°; C7-N8-C11-C12 -63° | 2.19 |

### Cc1ccccc1N(CO)C(=O)c1ccc(/C=N/O)nn1

| conformer | shape | energy above the lowest (kcal/mol) |
| --- | --- | --- |
| 1 | C6-C7-N8-C9 -71°; C7-N8-C9-O10 -88°; N8-C9-O10-H31 -73°; C7-N8-C11-O12 -8°; N8-C11-C13-C14 149°; hydrogen bond O10-H···N21 2.03 Å | 0.00 |
| 2 | C6-C7-N8-C9 62°; C7-N8-C9-O10 -89°; N8-C9-O10-H31 -74°; C7-N8-C11-O12 -7°; N8-C11-C13-C14 147°; hydrogen bond O10-H···N21 2.02 Å | 0.07 |
| 3 | C6-C7-N8-C9 93°; C7-N8-C9-O10 -91°; N8-C9-O10-H31 -69°; C7-N8-C11-O12 156°; N8-C11-C13-C14 148°; hydrogen bond O10-H···O12 2.23 Å | 0.72 |
| 4 | C6-C7-N8-C9 100°; C7-N8-C9-O10 129°; N8-C9-O10-H31 68°; C7-N8-C11-O12 166°; N8-C11-C13-C14 146°; hydrogen bond O10-H···O12 2.16 Å | 1.29 |
| 5 | C6-C7-N8-C9 104°; C7-N8-C9-O10 -91°; N8-C9-O10-H31 -69°; C7-N8-C11-O12 159°; N8-C11-C13-C14 -51°; hydrogen bond O10-H···O12 2.25 Å | 4.18 |

### Cc1ccccc1/N=C/[C@@H]1[C@@H](CCO)COC[C@H]1C(C)C

| conformer | shape | energy above the lowest (kcal/mol) |
| --- | --- | --- |
| 1 | C6-C7-N8-C9 46°; N8-C9-C10-C11 -113°; C10-C11-C12-C13 46°; C11-C12-C13-O14 61°; C12-C13-O14-H36 180°; C9 on C10 equatorial; C12 on C11 equatorial; C19 on C18 equatorial | 0.00 |
| 2 | C6-C7-N8-C9 -50°; N8-C9-C10-C11 -116°; C10-C11-C12-C13 -171°; C11-C12-C13-O14 172°; C12-C13-O14-H36 62°; C9 on C10 equatorial; C12 on C11 equatorial; C19 on C18 equatorial | 0.47 |
| 3 | C6-C7-N8-C9 50°; N8-C9-C10-C11 -97°; C10-C11-C12-C13 -144°; C11-C12-C13-O14 -61°; C12-C13-O14-H36 179°; C9 on C10 equatorial; C12 on C11 equatorial; C19 on C18 equatorial | 1.35 |
| 4 | C6-C7-N8-C9 -47°; N8-C9-C10-C11 -108°; C10-C11-C12-C13 -56°; C11-C12-C13-O14 81°; C12-C13-O14-H36 -90°; hydrogen bond O14-H···N8 1.92 Å | 2.11 |
| 5 | C6-C7-N8-C9 -51°; N8-C9-C10-C11 -115°; C10-C11-C12-C13 -162°; C11-C12-C13-O14 63°; C12-C13-O14-H36 179° | 2.89 |

### Cc1ccccc1/N=C/[C@@H]1[C@H](CCO)COC[C@@H]1C(C)C

| conformer | shape | energy above the lowest (kcal/mol) |
| --- | --- | --- |
| 1 | C6-C7-N8-C9 45°; N8-C9-C10-C11 -106°; C10-C11-C12-C13 59°; C11-C12-C13-O14 -95°; C12-C13-O14-H36 41°; C9 on C10 axial; C12 on C11 equatorial; C19 on C18 equatorial; hydrogen bond O14-H···N8 2.02 Å | 0.00 |
| 2 | C6-C7-N8-C9 -55°; N8-C9-C10-C11 -120°; C10-C11-C12-C13 57°; C11-C12-C13-O14 176°; C12-C13-O14-H36 -62°; C9 on C10 axial; C12 on C11 equatorial; C19 on C18 equatorial | 1.45 |
| 3 | C6-C7-N8-C9 -50°; N8-C9-C10-C11 -114°; C10-C11-C12-C13 166°; C11-C12-C13-O14 -59°; C12-C13-O14-H36 -179°; C9 on C10 axial; C12 on C11 equatorial; C19 on C18 equatorial | 3.06 |
| 4 | C6-C7-N8-C9 -52°; N8-C9-C10-C11 -123°; C10-C11-C12-C13 164°; C11-C12-C13-O14 179°; C12-C13-O14-H36 60°; C9 on C10 axial; C12 on C11 equatorial; C19 on C18 equatorial | 3.72 |
| 5 | C6-C7-N8-C9 106°; N8-C9-C10-C11 -115°; C10-C11-C12-C13 55°; C11-C12-C13-O14 61°; C12-C13-O14-H36 -77°; C9 on C10 axial; C12 on C11 equatorial; C19 on C18 equatorial | 4.68 |

### Cc1ccccc1/N=C/[C@@H]1[C@H](CCO)COC[C@H]1C(C)C

| conformer | shape | energy above the lowest (kcal/mol) |
| --- | --- | --- |
| 1 | C6-C7-N8-C9 51°; N8-C9-C10-C11 -104°; C10-C11-C12-C13 -158°; C11-C12-C13-O14 83°; C12-C13-O14-H36 -34°; C9 on C10 equatorial; C12 on C11 axial; C19 on C18 equatorial; hydrogen bond O14-H···O16 1.98 Å | 0.00 |
| 2 | C6-C7-N8-C9 44°; N8-C9-C10-C11 -100°; C10-C11-C12-C13 -60°; C11-C12-C13-O14 -68°; C12-C13-O14-H36 57°; C9 on C10 equatorial; C12 on C11 axial; C19 on C18 equatorial; hydrogen bond O14-H···O16 1.84 Å | 0.05 |
| 3 | C6-C7-N8-C9 47°; N8-C9-C10-C11 -86°; C10-C11-C12-C13 62°; C11-C12-C13-O14 -66°; C12-C13-O14-H36 -26°; hydrogen bond O14-H···N8 2.00 Å | 0.68 |
| 4 | C6-C7-N8-C9 50°; N8-C9-C10-C11 -101°; C10-C11-C12-C13 167°; C11-C12-C13-O14 -179°; C12-C13-O14-H36 60°; C9 on C10 equatorial; C12 on C11 axial; C19 on C18 equatorial | 1.27 |
| 5 | C6-C7-N8-C9 54°; N8-C9-C10-C11 -81°; C10-C11-C12-C13 171°; C11-C12-C13-O14 -59°; C12-C13-O14-H36 -178°; C9 on C10 equatorial; C12 on C11 axial; C19 on C18 equatorial | 1.58 |